# Electron affinities of radicals (calculated, isolated molecules, 298.15 K, ±2 kJ/mol)

| radical | anion | electron affinity (kJ/mol) |
| --- | --- | --- |
| C=C(N[NH])N1CC1 | C=C(N[NH-])N1CC1 | 35.6 |
| C=C([N]N)N1CC1 | C=C([N-]N)N1CC1 | 91.4 |
| C=C(N[O])C1CSCO1 | C=C(N[O-])C1CSCO1 | 107.4 |
| C=C([N]O)C1CSCO1 | C=C([N-]O)C1CSCO1 | 140.2 |
| C=C([NH])c1ccc(OC)c(N(C)C)c1 | C=C([NH-])c1ccc(OC)c(N(C)C)c1 | 147.1 |
| C=C([NH])c1cc(C(C)[N+](=O)[O-])cc(Cl)c1OC | C=C([NH-])c1cc(C(C)[N+](=O)[O-])cc(Cl)c1OC | 187.3 |
| [CH2]C(=O)NC(=C)n1cnnn1 | C=C(NC([CH2-])=O)n1cnnn1 | 228.3 |
| [CH2]C(=O)NC(=C)OC(=O)c1ncsc1C(N)=O | C=C(NC([CH2-])=O)OC(=O)c1ncsc1C(N)=O | 255.6 |
| C=C([N]C(C)=O)OC(=O)c1ncsc1C(N)=O | C=C([N-]C(C)=O)OC(=O)c1ncsc1C(N)=O | 291.7 |
| C=C([N]C(C)=O)n1cnnn1 | C=C([N-]C(C)=O)n1cnnn1 | 324.9 |
| C=C(NC(C)=O)OC(=O)c1ncsc1C([NH])=O | C=C(NC(C)=O)OC(=O)c1ncsc1C([NH-])=O | 397.9 |